Bond strengths (computed, gas phase, 298.15 K, ±0.02 eV)

C#CCCCCCOC(C)=O

| bond | radicals formed | bond dissociation enthalpy (eV) |
| --- | --- | --- |
| C-C | [C]#C + [CH2]CCCCOC(C)=O | 5.438 |
| C-C | C#C[CH2] + [CH2]CCCOC(C)=O | 3.411 |
| C-C | C#CC[CH2] + [CH2]CCOC(C)=O | 3.920 |
| C-C | C#CCC[CH2] + [CH2]COC(C)=O | 3.921 |
| C-C | C#CCCC[CH2] + [CH2]OC(C)=O | 3.880 |
| C-O | C#CCCCC[CH2] + CC([O])=O | 3.874 |
| C-O | C#CCCCCC[O] + acetyl radical (C[C]=O) | 4.335 |
| C-C | C#CCCCCCO[C]=O + methyl radical ([CH3]) | 4.075 |
| C-H | [C]#CCCCCCOC(C)=O + hydrogen atom ([H]) | 5.777 |
| C-H | C#C[CH]CCCCOC(C)=O + hydrogen atom ([H]) | 3.853 |
| C-H | C#CC[CH]CCCOC(C)=O + hydrogen atom ([H]) | 4.348 |
| C-H | C#CCC[CH]CCOC(C)=O + hydrogen atom ([H]) | 4.301 |
| C-H | C#CCCC[CH]COC(C)=O + hydrogen atom ([H]) | 4.314 |
| C-H | C#CCCCC[CH]OC(C)=O + hydrogen atom ([H]) | 4.255 |
| C-H | C#CCCCCCOC([CH2])=O + hydrogen atom ([H]) | 4.277 |

N#Cc1ccc(C(Cl)CCCC(=O)O)cc1

| bond | radicals formed | bond dissociation enthalpy (eV) |
| --- | --- | --- |
| C-C | [C]#N + O=C(O)CCCC(Cl)c1cc[c]cc1 | 5.805 |
| C-C | N#Cc1cc[c]cc1 + O=C(O)CCC[CH]Cl | 4.354 |
| C-Cl | N#Cc1ccc([CH]CCCC(=O)O)cc1 + chlorine atom ([Cl]) | 3.069 |
| C-C | N#Cc1ccc([CH]Cl)cc1 + [CH2]CCC(=O)O | 3.333 |
| C-C | [CH2]C(Cl)c1ccc(C#N)cc1 + [CH2]CC(=O)O | 3.920 |
| C-C | [CH2]CC(Cl)c1ccc(C#N)cc1 + [CH2]C(=O)O | 3.762 |
| C-C | [CH2]CCC(Cl)c1ccc(C#N)cc1 + O=[C]O | 4.049 |
| C-O | N#Cc1ccc(C(Cl)CCC[C]=O)cc1 + hydroxyl radical ([OH]) | 4.770 |
| C-H | N#Cc1[c]cc(C(Cl)CCCC(=O)O)cc1 + hydrogen atom ([H]) | 4.970 |
| C-H | N#Cc1c[c]c(C(Cl)CCCC(=O)O)cc1 + hydrogen atom ([H]) | 4.929 |
| C-H | N#Cc1ccc([C](Cl)CCCC(=O)O)cc1 + hydrogen atom ([H]) | 3.722 |
| C-H | N#Cc1ccc(C(Cl)[CH]CCC(=O)O)cc1 + hydrogen atom ([H]) | 4.227 |
| C-H | N#Cc1ccc(C(Cl)C[CH]CC(=O)O)cc1 + hydrogen atom ([H]) | 4.308 |
| C-H | N#Cc1ccc(C(Cl)CC[CH]C(=O)O)cc1 + hydrogen atom ([H]) | 4.100 |
| O-H | N#Cc1ccc(C(Cl)CCCC([O])=O)cc1 + hydrogen atom ([H]) | 4.764 |